# Calculated bond dissociation enthalpies (gas phase, 298.15 K, some bonds left out, ±1.9 kJ/mol)

## COOCC(C)C

bond	radicals formed	bond dissociation enthalpy (kJ/mol)
C-O	methyl radical ([CH3]) + CC(C)CO[O]	277.5
O-O	methoxy radical (C[O]) + CC(C)C[O]	159.2
C-O	CO[O] + [CH2]C(C)C	289.9
C-C	C[CH]COOC + methyl radical ([CH3])	373.2
C-H	COOC[C](C)C + hydrogen atom ([H])	405.4
C-H	[CH2]C(C)COOC + hydrogen atom ([H])	425.6

## COOCC(F)(F)F

bond	radicals formed	bond dissociation enthalpy (kJ/mol)
C-O	methyl radical ([CH3]) + [O]OCC(F)(F)F	293.9
O-O	methoxy radical (C[O]) + [O]CC(F)(F)F	162.3
C-O	CO[O] + [CH2]C(F)(F)F	283.4
C-F	COOC[C](F)F + fluorine atom ([F])	529.3